Relaxed molecules: calculated positions (pm); atoms in no particular order

atom x y z
C1 31.0 109.6 69.0
O2 -34.6 -205.9 213.4
H3 -125.4 -246.5 -330.7
C4 3.1 -96.5 185.3
C5 -187.0 -193.0 -258.8
O6 19.2 1.7 277.7
C7 42.4 -42.2 47.6
C8 -105.1 -139.0 -150.9
H9 25.8 206.1 266.5
C10 -37.2 -96.0 -61.1
H11 -239.1 -113.2 -311.2
H12 -261.2 -262.1 -219.3
C13 184.7 257.0 -90.2
H14 -73.8 137.7 57.4
H15 246.3 315.6 -153.7
C16 70.3 120.7 216.4
C17 113.7 190.3 -19.1
H18 147.9 -67.8 33.6
H19 178.6 123.4 227.9

Bonds of each atom but hydrogen, with their lengths:
C1: C7 153.7, H14 109.1, C16 153.0, C17 145.3
O2: C4 119.1
C4: O2 119.1, O6 135.8, C7 153.1
C5: H3 108.7, C8 145.8, H11 108.8, H12 108.8
O6: C4 135.8, C16 143.3
C7: C1 153.7, C4 153.1, C10 145.1, H18 109.5
C8: C5 145.8, C10 120.5
C10: C7 145.1, C8 120.5
C13: H15 106.1, C17 120.6
C16: C1 153.0, O6 143.3, H9 108.6, H19 108.9
C17: C1 145.3, C13 120.6

Double bond: O2=C4
Triple bonds: C8#C10, C13#C17

SMILES: C#C[C@@H]1COC(=O)[C@H]1C#CC

Atoms in the order of the SMILES: C13, C17, C1, C16, O6, C4, O2, C7, C10, C8, C5

---

atom x y z
H1 76.2 7.6 -135.1
H2 -117.9 -10.9 -179.5
H3 23.1 -168.3 38.9
C4 -314.6 -158.8 24.3
C5 -132.8 138.7 -26.0
C6 111.1 73.7 -56.0
H7 -266.6 80.5 -181.8
H8 239.7 -167.4 -89.0
H9 115.8 -167.9 195.4
H10 -29.2 299.1 120.1
H11 184.4 141.8 -100.0
C12 112.9 -139.1 91.4
C13 -2.3 154.8 -2.2
C14 -193.5 34.1 -115.3
H15 222.3 48.2 131.7
C16 242.8 -138.2 15.0
H17 -362.3 -235.3 80.3
C18 176.4 -9.0 52.3
H19 332.7 -166.6 67.4
C20 -260.5 -72.2 -39.7
H21 -202.9 203.8 25.2
O22 45.2 251.7 82.3

Bonds of each atom but hydrogen, with their lengths:
C4: H17 106.1, C20 120.5
C5: C13 133.6, C14 150.3, H21 108.5
C6: H1 108.8, H11 109.3, C13 149.4, C18 151.1
C12: H3 108.0, H9 108.0, C16 150.7, C18 150.0
C13: C5 133.6, C6 149.4, O22 137.1
C14: H2 108.9, C5 150.3, H7 109.2, C20 146.6
C16: H8 108.1, C12 150.7, C18 150.0, H19 107.9
C18: C6 151.1, C12 150.0, H15 108.1, C16 150.0
C20: C4 120.5, C14 146.6
O22: H10 96.0, C13 137.1

Double bond: C5=C13
Triple bond: C4#C20

SMILES: C#CC/C=C(/O)CC1CC1

Atoms in the order of the SMILES: C4, C20, C14, C5, C13, O22, C6, C18, C16, C12

---

atom x y z
H1 6.1 -59.7 403.6
C2 16.4 17.4 328.7
H3 85.1 -205.3 -258.1
H4 127.7 -35.9 -282.7
O5 -73.7 -84.8 -284.2
H6 164.9 -106.5 -47.9
C7 -21.2 -3.6 202.4
H8 -63.0 -99.9 175.3
H9 57.9 112.2 360.0
C10 57.1 -103.2 -232.8
H11 90.7 134.3 -94.7
H12 24.6 194.2 129.5
H13 -105.2 0.0 -252.2
C14 -112.1 100.1 -16.1
H15 -147.5 196.4 -49.8
C16 64.1 -82.3 -82.4
C17 30.0 59.7 -44.7
C18 -10.8 97.6 95.9
H19 -4.6 -152.1 -34.4
H20 -186.4 21.4 -15.5

Bonds of each atom but hydrogen, with their lengths:
C2: H1 108.0, C7 133.4, H9 108.1
O5: C10 141.7, H13 96.0
C7: C2 133.4, H8 108.4, C18 147.3
C10: H3 108.9, H4 109.6, O5 141.7, C16 152.0
C14: H15 108.0, C17 150.5, C18 151.0, H20 108.2
C16: H6 109.3, C10 152.0, C17 150.8, H19 109.1
C17: H11 108.4, C14 150.5, C16 150.8, C18 151.2
C18: C7 147.3, H12 108.2, C14 151.0, C17 151.2

Double bond: C2=C7

SMILES: C=C[C@@H]1C[C@@H]1CCO

Atoms in the order of the SMILES: C2, C7, C18, C14, C17, C16, C10, O5

---

atom x y z
H1 -146.6 -184.5 -160.4
O2 120.0 73.8 200.8
H3 157.0 -61.2 -31.9
H4 -37.9 -122.3 119.2
C5 55.8 -29.9 -58.0
C6 -138.3 -186.9 -52.5
Cl7 43.1 318.9 162.1
C8 39.5 117.6 -22.6
C9 74.9 147.8 120.1
C10 -44.1 -117.4 11.2
H11 103.7 181.1 -84.1
H12 -62.7 151.9 -39.4
H13 44.8 -40.7 -165.9
H14 -208.9 -248.3 1.4

Bonds of each atom but hydrogen, with their lengths:
O2: C9 118.4
C5: H3 109.1, C8 152.6, C10 149.7, H13 109.0
C6: H1 108.2, C10 133.3, H14 108.0
Cl7: C9 179.0
C8: C5 152.6, C9 150.1, H11 109.3, H12 109.1
C9: O2 118.4, Cl7 179.0, C8 150.1
C10: H4 108.3, C5 149.7, C6 133.3

Double bonds: O2=C9, C6=C10

SMILES: C=CCCC(=O)Cl

Atoms in the order of the SMILES: C6, C10, C5, C8, C9, O2, Cl7

---

atom x y z
C1 51.0 278.4 176.1
O2 -206.8 -51.0 -128.0
C3 74.0 133.8 175.0
H4 3.5 323.9 90.3
C5 24.8 49.9 62.6
C6 -174.3 -93.4 -20.1
H7 281.5 122.2 -20.7
C8 224.7 61.4 -89.4
H9 38.4 -38.9 -125.5
C10 276.9 23.7 -207.0
C11 -108.1 -8.2 88.1
H12 -363.4 -261.2 -90.2
H13 -208.9 -309.0 -162.8
H14 -271.9 -398.4 -21.4
H15 220.1 -36.5 -276.7
O16 -195.2 -217.3 23.2
H17 376.9 52.4 -235.8
O18 181.1 224.4 150.6
O19 -169.1 10.8 191.4
C20 -264.7 -301.8 -69.9
H21 78.4 83.9 271.1
C22 90.7 21.3 -51.8
H23 40.5 329.5 270.8

Bonds of each atom but hydrogen, with their lengths:
C1: C3 146.4, H4 108.1, O18 143.2, H23 108.1
O2: C6 120.4
C3: C1 146.4, C5 148.6, O18 142.4, H21 108.4
C5: C3 148.6, C11 147.3, C22 135.1
C6: O2 120.4, C11 152.8, O16 132.9
C8: H7 107.9, C10 134.1, C22 144.8
C10: C8 134.1, H15 108.2, H17 107.9
C11: C5 147.3, C6 152.8, O19 121.5
O16: C6 132.9, C20 143.7
O18: C1 143.2, C3 142.4
O19: C11 121.5
C20: H12 108.6, H13 108.6, H14 108.3, O16 143.7
C22: C5 135.1, C8 144.8, H9 108.6

Double bonds: O2=C6, C5=C22, C8=C10, C11=O19

SMILES: C=C/C=C(/C(=O)C(=O)OC)[C@@H]1CO1

Atoms in the order of the SMILES: C10, C8, C22, C5, C11, O19, C6, O2, O16, C20, C3, C1, O18

---

atom x y z
H1 164.4 188.7 -154.5
H2 150.6 -106.8 5.1
C3 0.2 -253.9 -52.9
Si4 -79.4 -6.7 71.9
H5 -210.3 -73.5 68.7
C6 -15.0 240.3 -9.8
H7 -29.3 282.3 90.0
H8 -45.5 40.7 207.7
O9 25.0 -258.6 86.8
H10 71.2 -308.8 -113.3
O11 -91.3 124.2 -27.7
H12 -103.9 -263.6 -81.4
S13 164.2 215.1 -23.3
H14 -46.7 312.9 -84.0
C15 45.8 -132.5 16.5

Bonds of each atom but hydrogen, with their lengths:
C3: O9 142.0, H10 108.2, H12 108.4, C15 147.1
Si4: H5 147.0, H8 147.8, O11 164.9, C15 185.9
C6: H7 109.2, O11 140.1, S13 181.5, H14 108.5
O9: C3 142.0, C15 145.9
O11: Si4 164.9, C6 140.1
S13: H1 133.8, C6 181.5
C15: H2 108.5, C3 147.1, Si4 185.9, O9 145.9

SMILES: SCO[SiH2][C@@H]1CO1

Atoms in the order of the SMILES: S13, C6, O11, Si4, C15, C3, O9

---

atom x y z
C1 -100.6 101.5 173.5
H2 -46.1 19.1 -258.2
H3 14.2 119.1 -8.9
H4 -216.7 131.7 352.9
C5 150.7 -196.1 -87.2
H6 -146.2 -217.8 -66.5
Cl7 408.3 -98.3 -376.0
C8 266.0 -107.0 -277.7
H9 149.7 -260.5 -0.5
H10 156.9 31.5 -399.2
H11 -258.0 370.6 306.8
O12 -44.8 -268.8 147.8
C13 -199.2 311.5 237.7
C14 -50.2 169.0 62.1
C15 -79.8 303.7 45.0
C16 -68.3 -139.2 110.9
H17 -68.3 -67.1 306.0
H18 353.0 -246.7 -140.8
H19 -151.2 -42.2 -58.2
N20 -153.4 375.8 129.9
C21 -175.8 177.3 263.6
C22 154.5 -31.9 -311.9
C23 -89.4 -129.2 -36.9
C24 40.9 -39.8 -232.1
H25 -31.4 -272.4 242.9
C26 265.2 -189.0 -165.7
C27 37.2 -121.5 -119.3
C28 -76.0 -40.2 201.1
H29 -41.1 356.7 -41.1

Bonds of each atom but hydrogen, with their lengths:
C1: C14 139.7, C21 139.7, C28 146.4
C5: H9 108.0, C26 139.0, C27 139.6
Cl7: C8 173.2
C8: Cl7 173.2, C22 138.7, C26 138.8
O12: C16 136.8, H25 96.1
C13: H11 108.3, N20 133.6, C21 138.7
C14: C1 139.7, H3 108.1, C15 139.0
C15: C14 139.0, N20 133.5, H29 108.3
C16: O12 136.8, C23 149.6, C28 134.2
N20: C13 133.6, C15 133.5
C21: C1 139.7, H4 108.3, C13 138.7
C22: C8 138.7, H10 107.9, C24 139.1
C23: H6 109.3, C16 149.6, H19 108.8, C27 151.3
C24: H2 108.3, C22 139.1, C27 139.3
C26: C5 139.0, C8 138.8, H18 108.0
C27: C5 139.6, C23 151.3, C24 139.3
C28: C1 146.4, C16 134.2, H17 108.6

Double bond: C16=C28
Aromatic bonds: C1:C14, C1:C21, C5:C26, C5:C27, C8:C22, C8:C26, C13:N20, C13:C21, C14:C15, C15:N20, C22:C24, C24:C27

SMILES: O/C(=C/c1ccncc1)Cc1ccc(Cl)cc1

Atoms in the order of the SMILES: O12, C16, C28, C1, C21, C13, N20, C15, C14, C23, C27, C5, C26, C8, Cl7, C22, C24

---

atom x y z
C1 -48.3 -26.2 -26.9
H2 179.1 -139.7 214.5
H3 -215.9 62.3 201.3
C4 -120.3 114.5 210.8
H5 -121.2 169.4 304.4
H6 139.7 -210.0 -82.7
C7 20.2 -43.5 106.3
H8 -112.7 186.1 128.8
N9 -9.9 19.7 213.7
C10 -94.2 104.7 -350.2
H11 129.3 43.8 -128.6
C12 26.2 76.1 -114.2
H13 266.7 -276.3 32.8
H14 -52.7 -121.4 -79.5
C15 182.2 -211.2 16.7
H16 -142.8 115.5 -444.0
C17 -38.3 93.3 -244.1
H18 30.3 172.2 -62.7
H19 -151.0 6.9 -12.7
C20 133.8 -136.2 116.3

Bonds of each atom but hydrogen, with their lengths:
C1: C7 150.8, C12 153.7, H14 108.9, H19 108.8
C4: H3 109.3, H5 108.5, H8 109.1, N9 145.5
C7: C1 150.8, N9 128.2, C20 147.0
N9: C4 145.5, C7 128.2
C10: H16 106.2, C17 120.5
C12: C1 153.7, H11 109.0, C17 146.0, H18 109.1
C15: H6 108.1, H13 107.9, C20 133.7
C17: C10 120.5, C12 146.0
C20: H2 108.2, C7 147.0, C15 133.7

Double bonds: C7=N9, C15=C20
Triple bond: C10#C17

SMILES: C#CCC/C(C=C)=N\C

Atoms in the order of the SMILES: C10, C17, C12, C1, C7, C20, C15, N9, C4